**Electron affinities of radicals, calculated (isolated molecules, 298.15 K, from a machine-learned potential, ±2 kJ/mol)**

radical: anion | electron affinity (kJ/mol)
[NH]Cc1cccc(OCBr)c1: [NH-]Cc1cccc(OCBr)c1 | 119
[CH2]C(=O)NC=CC=C=O: [CH2-]C(=O)NC=CC=C=O | 197
CC(=O)[N]C=CC=C=O: CC(=O)[N-]C=CC=C=O | 228
OCC1CC([S])CO1: OCC1CC([S-])CO1 | 248
O=C1[CH]C([N+](=O)[O-])CN1S: O=C1[CH-]C([N+](=O)[O-])CN1S | 267
O=C1CC([N+](=O)[O-])CN1[S]: O=C1CC([N+](=O)[O-])CN1[S-] | 245